Electron affinities of radicals (computed, isolated molecules, 298.15 K, from a machine-learned potential, ±0.02 eV)

radical: anion, electron affinity (eV)
- CSC1C[CH]C(=O)C(C(C)=O)C1: CSC1C[CH-]C(=O)C(C(C)=O)C1, 2.204
- [CH2]C(=O)C1CC(SC)CCC1=O: [CH2-]C(=O)C1CC(SC)CCC1=O, 2.432
- CSC1CCC(=O)[C](C(C)=O)C1: CSC1CCC(=O)[C-](C(C)=O)C1, 2.759